**Calculated proton affinities (isolated molecules, 298.15 K, ±2 kJ/mol)**

**C=Cc1cnccc1C(C)=O**

ion formed	atom	proton affinity (kJ/mol)
C=Cc1c[nH+]ccc1C(C)=O	N	926.8
C=Cc1cnccc1C(C)=[OH+]	O	842.1

**CC(C)(C)CNS(=O)(=O)CC1CC1**

ion formed	atom	proton affinity (kJ/mol)
CC(C)(C)CNS(=O)(=[OH+])CC1CC1	O	839.7